Calculated effects of one substituent (isolated molecules, 298.15 K)

Addition of hydrogen cyanide to the carbonyl group with C#N (±0.8 kcal/mol):

substituent	molecule	product	reaction enthalpy (kcal/mol)
4-aminophenyl	COC(=O)C(O)C(=O)Cc1ccc(N)cc1	COC(=O)C(O)C(O)(C#N)Cc1ccc(N)cc1	-12.4
acetoxy	COC(=O)C(O)C(=O)COC(C)=O	COC(=O)C(O)C(O)(C#N)COC(C)=O	-10.8
4-chlorophenyl	COC(=O)C(O)C(=O)Cc1ccc(Cl)cc1	COC(=O)C(O)C(O)(C#N)Cc1ccc(Cl)cc1	-12.4
acetamido	COC(=O)C(O)C(=O)CNC(C)=O	COC(=O)C(O)C(O)(C#N)CNC(C)=O	-15.2
H	COC(=O)C(O)C(C)=O	COC(=O)C(O)C(C)(O)C#N	-13.2
chloromethyl	COC(=O)C(O)C(=O)CCCl	COC(=O)C(O)C(O)(C#N)CCCl	-11.7

Bond dissociation enthalpy (±0.4 kcal/mol):

substituent	molecule	product	bond dissociation enthalpy (kcal/mol)
methyl	CCC(C)C	C[CH]C(C)C + [H]	98.8
fluoro	CCC(C)F	C[CH]C(C)F + [H]	99.8
carboxy	CCC(C)C(=O)O	C[CH]C(C)C(=O)O + [H]	99.6
vinyl	C=CC(C)CC	C=CC(C)[CH]C + [H]	98.9
cyano	CCC(C)C#N	C[CH]C(C)C#N + [H]	100.2
chloro	CCC(C)Cl	C[CH]C(C)Cl + [H]	97.8
dimethoxyphosphoryl	CCC(C)P(=O)(OC)OC	C[CH]C(C)P(=O)(OC)OC + [H]	97.3
diazomethyl	CCC(C)C=[N+]=[N-]	C[CH]C(C)C=[N+]=[N-] + [H]	99.3

Oxidation of the C(=O)-H group with hydrogen peroxide with OO (±0.7 kcal/mol):

substituent	molecule	product	reaction enthalpy (kcal/mol)
carboxymethyl	O=CCC(CCC(=O)O)B(O)O	O=C(O)CCC(CC(=O)O)B(O)O + O	-87.6
vinyl	C=CCC(CC=O)B(O)O	C=CCC(CC(=O)O)B(O)O + O	-89.6
hydroxymethyl	O=CCC(CCO)B(O)O	O=C(O)CC(CCO)B(O)O + O	-85.0
acetoxy	CC(=O)OCC(CC=O)B(O)O	CC(=O)OCC(CC(=O)O)B(O)O + O	-88.0
H	CC(CC=O)B(O)O	CC(CC(=O)O)B(O)O + O	-89.5
4-(trifluoromethyl)phenyl	O=CCC(Cc1ccc(C(F)(F)F)cc1)B(O)O	O=C(O)CC(Cc1ccc(C(F)(F)F)cc1)B(O)O + O	-89.7
aminomethyl	NCCC(CC=O)B(O)O	NCCC(CC(=O)O)B(O)O + O	-87.9
dimethylphosphino	CP(C)CC(CC=O)B(O)O	CP(C)CC(CC(=O)O)B(O)O + O	-88.7